**Enthalpies of homolysis (computed, gas phase, 298.15 K, ±0.6 kcal/mol)**

**CC(=O)Oc1cc(S)cc(C(C)(C)C)n1**

| bond | radicals formed | enthalpy of homolysis (kcal/mol) |
| --- | --- | --- |
| C-C | methyl radical ([CH3]) + CC(C)(C)c1cc(S)cc(O[C]=O)n1 | 91.1 |
| C-O | acetyl radical (C[C]=O) + CC(C)(C)c1cc(S)cc([O])n1 | 79.8 |
| C-O | CC([O])=O + CC(C)(C)c1cc(S)c[c]n1 | 97.0 |
| C-S | CC(=O)Oc1c[c]cc(C(C)(C)C)n1 + sulfanyl radical ([SH]) | 87.2 |
| C-C | CC(=O)Oc1cc(S)c[c]n1 + tert-butyl radical (C[C](C)C) | 96.9 |
| C-C | C[C](C)c1cc(S)cc(OC(C)=O)n1 + methyl radical ([CH3]) | 75.2 |
| C-H | [CH2]C(=O)Oc1cc(S)cc(C(C)(C)C)n1 + hydrogen atom ([H]) | 98.0 |
| C-H | CC(=O)Oc1[c]c(S)cc(C(C)(C)C)n1 + hydrogen atom ([H]) | 113.1 |
| S-H | CC(=O)Oc1cc([S])cc(C(C)(C)C)n1 + hydrogen atom ([H]) | 83.4 |
| C-H | CC(=O)Oc1cc(S)[c]c(C(C)(C)C)n1 + hydrogen atom ([H]) | 112.8 |
| C-H | [CH2]C(C)(C)c1cc(S)cc(OC(C)=O)n1 + hydrogen atom ([H]) | 101.4 |

**CC(=O)c1cc(Br)nc(S(C)(=O)=O)c1**

| bond | radicals formed | enthalpy of homolysis (kcal/mol) |
| --- | --- | --- |
| C-C | methyl radical ([CH3]) + CS(=O)(=O)c1cc([C]=O)cc(Br)n1 | 87.9 |
| C-C | acetyl radical (C[C]=O) + CS(=O)(=O)c1c[c]cc(Br)n1 | 96.2 |
| C-Br | CC(=O)c1c[c]nc(S(C)(=O)=O)c1 + bromine atom ([Br]) | 77.9 |
| C-S | CC(=O)c1c[c]nc(Br)c1 + C[S](=O)=O | 76.8 |
| C-S | CC(=O)c1cc(Br)nc([S](=O)=O)c1 + methyl radical ([CH3]) | 73.9 |
| C-H | [CH2]C(=O)c1cc(Br)nc(S(C)(=O)=O)c1 + hydrogen atom ([H]) | 96.3 |
| C-H | CC(=O)c1[c]c(Br)nc(S(C)(=O)=O)c1 + hydrogen atom ([H]) | 115.0 |
| C-H | [CH2]S(=O)(=O)c1cc(C(C)=O)cc(Br)n1 + hydrogen atom ([H]) | 104.9 |
| C-H | CC(=O)c1[c]c(S(C)(=O)=O)nc(Br)c1 + hydrogen atom ([H]) | 115.8 |